Calculated tautomers (isolated molecules, 298.15 K, machine-learned potential, ±0.02 eV):

| tautomer A | tautomer B | ΔH (A to B) (eV) | ΔG (A to B) (eV) | B at equilibrium (%) |
| --- | --- | --- | --- | --- |
| C=C(O)c1nccc(SC)n1 | CSc1ccnc(C(C)=O)n1 | -0.175 | -0.215 | >99 |
| CSC1=NC(=C(C)C)NC=C1 | CSc1ccnc(C(C)C)n1 | -0.908 | -0.860 | >99 |
| CSC1=CC=NC(=C(C)C)N1 | CSc1ccnc(C(C)C)n1 | -1.157 | -1.101 | >99 |
| CSc1cc[nH]c(=N)n1 | CSc1ccnc(N)n1 | -0.643 | -0.641 | >99 |
| CSc1ccnc(=N)[nH]1 | CSc1ccnc(N)n1 | -0.924 | -0.917 | >99 |
| C=C(O)Oc1nccc(SC)n1 | CSc1ccnc(OC(C)=O)n1 | -0.929 | -0.973 | >99 |
| CSc1nccc(C(=N)O)n1 | CSc1nccc(C(N)=O)n1 | -0.507 | -0.530 | >99 |
| CSc1nc(=O)cc[nH]1 | CSc1nccc(O)n1 | -0.314 | -0.282 | >99 |
| CSc1nccc(=O)[nH]1 | CSc1nccc(O)n1 | 0.015 | 0.031 | 23 |